# Bonds broken and formed, calculated (isolated molecules, 298.15 K, bond dissociation enthalpies in kcal/mol, ±0.5 kcal/mol)

N#CC(CC1CO1)c1ccc(Cl)cc1 + ClCl -> N#CC(CC1CO1)c1ccc(Cl)cc1Cl + Cl; broken C-H in N#CC(CC1CO1)c1ccc(Cl)cc1 113.3, Cl-Cl in ClCl 57.8; formed C-Cl in N#CC(CC1CO1)c1ccc(Cl)cc1Cl 96.6, H-Cl in Cl 103.0; ΔH 171.1 - 199.6 = -28.5 kcal/mol

CC#CC=CC(=O)OC + Cl -> CC#CC=CC(=O)OCCl + [H][H]; broken C-H in CC#CC=CC(=O)OC 98.9, Cl-H in Cl 103.0; formed C-Cl in CC#CC=CC(=O)OCCl 80.4, H-H in [H][H] 104.1; ΔH 201.9 - 184.5 = 17.4 kcal/mol

NCc1cccc(S(=O)(=O)NCC=O)c1 + O -> NCO + O=CCNS(=O)(=O)c1ccccc1; broken C-C in NCc1cccc(S(=O)(=O)NCC=O)c1 96.4, O-H in O 118.6; formed C-O in NCO 92.4, C-H in O=CCNS(=O)(=O)c1ccccc1 113.1; ΔH 215.0 - 205.5 = 9.5 kcal/mol

CC(=O)CC(O)c1ccncc1 + BrBr -> CC(=O)CC(O)Br + Brc1ccncc1; broken C-C in CC(=O)CC(O)c1ccncc1 98.6, Br-Br in BrBr 46.0; formed C-Br in CC(=O)CC(O)Br 69.0, C-Br in Brc1ccncc1 81.0; ΔH 144.6 - 150.0 = -5.4 kcal/mol

NC(=O)C1OCOO1 + S -> NS + O=CC1OCOO1; broken N-C in NC(=O)C1OCOO1 101.1, S-H in S 90.9; formed N-S in NS 66.6, C-H in O=CC1OCOO1 90.7; ΔH 192.0 - 157.3 = 34.7 kcal/mol

CC#CC1CCC(Cl)C1 + S -> SC1CCC(Cl)C1 + C#CC; broken C-C in CC#CC1CCC(Cl)C1 120.9, S-H in S 90.9; formed C-S in SC1CCC(Cl)C1 71.4, C-H in C#CC 133.4; ΔH 211.8 - 204.8 = 7.0 kcal/mol